# Conformers, calculated (gas phase, atoms numbered as in the SMILES, hydrogens last, from a machine-learned potential, ±0.004 eV)

## COC/C=C/[C@H](O)N(C)C

| conformer | shape | energy above the lowest (eV) |
| --- | --- | --- |
| 1 | C1-O2-C3-C4 -71°; O2-C3-C4-C5 123°; C4-C5-C6-O7 -136°; C5-C6-O7-H19 -170°; C5-C6-N8-C9 50° | 0.000 |
| 2 | C1-O2-C3-C4 70°; O2-C3-C4-C5 -121°; C4-C5-C6-O7 -135°; C5-C6-O7-H19 -169°; C5-C6-N8-C9 50° | 0.002 |
| 3 | C1-O2-C3-C4 -69°; O2-C3-C4-C5 126°; C4-C5-C6-O7 -11°; C5-C6-O7-H19 -50°; C5-C6-N8-C9 -169° | 0.006 |
| 4 | C1-O2-C3-C4 180°; O2-C3-C4-C5 0°; C4-C5-C6-O7 2°; C5-C6-O7-H19 -169°; C5-C6-N8-C9 52° | 0.010 |
| 5 | C1-O2-C3-C4 -177°; O2-C3-C4-C5 -125°; C4-C5-C6-O7 -137°; C5-C6-O7-H19 -169°; C5-C6-N8-C9 50° | 0.023 |

## COC/C=C\[C@H](O)N(C)C

| conformer | shape | energy above the lowest (eV) |
| --- | --- | --- |
| 1 | C1-O2-C3-C4 -73°; O2-C3-C4-C5 119°; C4-C5-C6-O7 -140°; C5-C6-O7-H19 -170°; C5-C6-N8-C9 -78° | 0.000 |
| 2 | C1-O2-C3-C4 70°; O2-C3-C4-C5 36°; C4-C5-C6-O7 29°; C5-C6-O7-H19 -65°; C5-C6-N8-C9 -170°; hydrogen bond O7-H···O2 1.80 Å | 0.005 |
| 3 | C1-O2-C3-C4 177°; O2-C3-C4-C5 133°; C4-C5-C6-O7 -143°; C5-C6-O7-H19 -170°; C5-C6-N8-C9 -77° | 0.017 |
| 4 | C1-O2-C3-C4 -178°; O2-C3-C4-C5 -3°; C4-C5-C6-O7 -58°; C5-C6-O7-H19 65°; C5-C6-N8-C9 70°; hydrogen bond O7-H···O2 1.88 Å | 0.018 |
| 5 | C1-O2-C3-C4 71°; O2-C3-C4-C5 -141°; C4-C5-C6-O7 -130°; C5-C6-O7-H19 -171°; C5-C6-N8-C9 -77° | 0.031 |

## O/N=C\Cc1c[nH]c(CBr)c1

| conformer | shape | energy above the lowest (eV) |
| --- | --- | --- |
| 1 | H12-O1-N2-C3 179°; N2-C3-C4-C5 -177°; C3-C4-C5-C6 -111°; N7-C8-C9-Br10 65° | 0.000 |
| 2 | H12-O1-N2-C3 180°; N2-C3-C4-C5 -177°; C3-C4-C5-C6 -114°; N7-C8-C9-Br10 -66° | 0.001 |
| 3 | H12-O1-N2-C3 177°; N2-C3-C4-C5 98°; C3-C4-C5-C6 119°; N7-C8-C9-Br10 -67° | 0.009 |
| 4 | H12-O1-N2-C3 -180°; N2-C3-C4-C5 129°; C3-C4-C5-C6 118°; N7-C8-C9-Br10 -67° | 0.014 |
| 5 | H12-O1-N2-C3 -179°; N2-C3-C4-C5 -115°; C3-C4-C5-C6 -114°; N7-C8-C9-Br10 -62° | 0.014 |

## Cc1ccccc1/C=N\O[C@H](N)S

| conformer | shape | energy above the lowest (eV) |
| --- | --- | --- |
| 1 | C6-C7-C8-N9 35°; C8-N9-O10-C11 -179°; N9-O10-C11-N12 -166°; O10-C11-N12-H23 61°; O10-C11-S13-H25 -49° | 0.000 |
| 2 | C6-C7-C8-N9 125°; C8-N9-O10-C11 180°; N9-O10-C11-N12 -68°; O10-C11-N12-H23 66°; O10-C11-S13-H25 -40° | 0.019 |
| 3 | C6-C7-C8-N9 -25°; C8-N9-O10-C11 -178°; N9-O10-C11-N12 -72°; O10-C11-N12-H23 64°; O10-C11-S13-H25 167° | 0.022 |
| 4 | C6-C7-C8-N9 -125°; C8-N9-O10-C11 -179°; N9-O10-C11-N12 -71°; O10-C11-N12-H23 64°; O10-C11-S13-H25 172° | 0.036 |

## C=C(/C=C\C=O)c1ccco1

| conformer | shape | energy above the lowest (eV) |
| --- | --- | --- |
| 1 | C1-C2-C3-C4 -50°; C3-C4-C5-O6 173°; C1-C2-C7-C8 172° | 0.000 |
| 2 | C1-C2-C3-C4 -45°; C3-C4-C5-O6 171°; C1-C2-C7-C8 -18° | 0.066 |
| 3 | C1-C2-C3-C4 -156°; C3-C4-C5-O6 -176°; C1-C2-C7-C8 41° | 0.072 |
| 4 | C1-C2-C3-C4 -43°; C3-C4-C5-O6 31°; C1-C2-C7-C8 173° | 0.168 |
| 5 | C1-C2-C3-C4 151°; C3-C4-C5-O6 -28°; C1-C2-C7-C8 -32° | 0.216 |

## CC#C/N=C/C=C/S

| conformer | shape | energy above the lowest (eV) |
| --- | --- | --- |
| 1 | N4-C5-C6-C7 180°; C6-C7-S8-H15 0° | 0.000 |
| 2 | N4-C5-C6-C7 180°; C6-C7-S8-H15 179° | 0.019 |
| 3 | N4-C5-C6-C7 0°; C6-C7-S8-H15 0° | 0.093 |